# Proton affinities, calculated (isolated molecules, 298.15 K, from a machine-learned potential, ±0.03 eV)

## Fc1ccc(-c2nccc(C3CC3)n2)cc1

ion formed: atom | proton affinity (eV)
- Fc1ccc(-c2nc(C3CC3)cc[nH+]2)cc1: N | 9.744
- Fc1ccc(-c2nccc(C3CC3)[nH+]2)cc1: N | 9.639

## CN(C)CC=N

- C[NH+](C)CC=N: N | 10.091
- CN(C)CC=[NH2+]: N | 9.775

## C[Si](C)(C)CC(N)c1ccc(F)cc1

- C[Si](C)(C)CC([NH3+])c1ccc(F)cc1: N | 9.737